## Geometry (computed, gas phase, Å, at the energy minimum)

23
C10H9NO2S
C 2.32 -2.26 1.94
C -0.81 1.14 1.05
H -0.54 -0.88 -1.69
O -2.47 0.53 -2.40
H -0.35 2.32 -2.58
C 0.58 -1.14 0.16
C 2.17 -2.85 0.66
S -2.15 1.43 -1.34
H 1.14 -2.71 -1.21
H -1.39 1.99 1.37
N 1.68 -1.19 2.34
O -3.18 2.02 -0.54
C -1.01 0.62 -0.25
H -1.84 3.30 -2.67
C 1.29 -2.29 -0.23
H -0.82 3.38 -1.21
C 0.80 -0.62 1.46
C 0.08 0.53 1.89
C -0.35 -0.49 -0.70
H 2.74 -3.74 0.41
H 3.02 -2.69 2.65
H 0.26 0.89 2.89
C -1.18 2.74 -2.01

Structure: CS(=O)(=O)c1ccc2ncccc2c1

32
C11H19NO
C -0.44 0.33 1.53
C 1.08 -0.78 -1.78
C -1.86 2.10 0.28
N 1.81 -2.52 2.17
C 0.70 -2.12 -1.14
H -1.42 0.45 -2.09
O 2.59 -0.90 0.82
H -1.96 2.78 -1.76
H 1.47 -2.88 -1.26
H -0.22 -2.51 -1.59
H -0.44 3.10 -0.95
H 2.64 -2.48 2.73
C -0.61 1.13 -1.77
H 1.06 -3.14 2.44
C -0.85 1.80 1.39
C -1.22 2.35 -1.08
H 1.14 0.99 -0.54
H -2.61 1.30 0.22
H -1.24 2.14 2.35
C -0.31 -0.43 0.21
H -0.12 1.47 -2.69
H 0.04 2.40 1.20
C 0.38 0.32 -0.94
H -1.32 -0.67 -0.14
C 0.41 -1.78 0.32
H 0.77 -0.74 -2.83
H -1.18 -0.19 2.15
H 0.50 0.29 2.07
C 1.70 -1.68 1.11
H -2.41 3.01 0.55
H -0.24 -2.53 0.79
H 2.16 -0.64 -1.75

Structure: NC(=O)[C@@H]1CC[C@H]2CCCCC[C@@H]21

32
C11H19NO
H 0.79 2.18 1.32
O -2.92 0.97 -1.72
H -1.21 3.26 0.40
H 1.65 -2.63 1.25
C -2.76 0.94 -0.52
H 2.77 -1.08 -1.12
H -0.61 -0.01 -1.51
H 0.41 -2.24 -1.51
H 3.59 -1.43 0.38
C -0.55 -1.31 0.18
H -1.60 -1.60 0.04
C 2.61 -1.23 -0.05
H -0.14 -3.36 -0.29
H 1.39 2.93 -0.16
H -0.85 2.65 -1.22
C -0.75 2.44 -0.15
H 2.88 0.77 0.67
H -1.48 0.94 1.21
C 0.34 -2.39 -0.43
C 2.06 0.07 0.54
C 1.01 0.77 -0.31
H 1.66 -0.12 1.55
C 0.70 2.18 0.23
C -0.38 0.07 -0.44
H -3.68 0.83 1.33
C 1.74 -2.46 0.17
H -0.39 -1.26 1.26
H -4.73 0.75 -0.04
H 2.26 -3.33 -0.23
C -1.40 1.08 0.13
N -3.81 0.77 0.34
H 1.42 0.87 -1.31

Structure: NC(=O)[C@@H]1CC[C@H]2CCCCC[C@H]21